## Bond dissociation enthalpy by substituent, computed (gas phase, 298.15 K, ±0.02 eV)

substituent,molecule,product,bond dissociation enthalpy (eV)
tert-butyl,CC(=O)C1CCN(C(C)(C)C)C1,CC(=O)[C]1CCN(C(C)(C)C)C1 + [H],3.777
acetamido,CC(=O)NN1CCC(C(C)=O)C1,CC(=O)NN1CC[C](C(C)=O)C1 + [H],3.798
trifluoromethyl,CC(=O)C1CCN(C(F)(F)F)C1,CC(=O)[C]1CCN(C(F)(F)F)C1 + [H],3.807
amino,CC(=O)C1CCN(N)C1,CC(=O)[C]1CCN(N)C1 + [H],3.808
mercapto,CC(=O)C1CCN(S)C1,CC(=O)[C]1CCN(S)C1 + [H],3.818
chloro,CC(=O)C1CCN(Cl)C1,CC(=O)[C]1CCN(Cl)C1 + [H],3.833
hydroxy,CC(=O)C1CCN(O)C1,CC(=O)[C]1CCN(O)C1 + [H],3.835
methylsulfonyl,CC(=O)C1CCN(S(C)(=O)=O)C1,CC(=O)[C]1CCN(S(C)(=O)=O)C1 + [H],3.881